Calculated positions (Å) and forces (kJ/mol/Å, ±0.9), distorted molecules. Atoms in the order of the SMILES, hydrogens last

O=C[C@H](/C=C/c1ccc(F)cc1)OC(F)(F)F:

Energy above the relaxed shape: 812.1 kJ/mol

O1: at (-3.495, 0.071, 2.237); force (230.4, -61.9, -537.0)
C2: at (-3.129, 0.258, 0.977); force (-591.8, 506.5, 806.1)
C3: at (-2.391, -0.473, 0.080); force (124.5, -664.7, -95.7)
C4: at (-0.992, -0.417, 0.486); force (662.8, 175.3, 214.0)
C5: at (0.089, 0.205, -0.211); force (-836.2, -170.1, -228.8)
C6: at (1.407, 0.327, -0.109); force (192.6, -205.4, 1287.6)
C7: at (2.364, 0.513, -0.903); force (640.4, 181.7, -757.6)
C8: at (3.814, 0.678, -0.715); force (-137.6, -50.6, 358.7)
C9: at (4.296, 0.550, 0.718); force (44.5, 88.9, -864.2)
F10: at (5.562, 0.556, 0.996); force (155.5, 36.6, 24.7)
C11: at (3.415, 0.296, 1.601); force (-665.4, -183.4, 683.8)
C12: at (1.934, 0.130, 1.367); force (683.2, 243.4, -756.9)
O13: at (-2.596, -0.194, -1.246); force (681.7, 392.9, 60.2)
C14: at (-3.467, -0.850, -1.922); force (-353.2, 1832.7, 192.8)
F15: at (-3.280, -1.927, -1.995); force (233.4, -1828.1, -345.0)
F16: at (-4.485, -0.576, -1.115); force (-524.7, -85.1, -25.0)
F17: at (-3.585, -0.074, -3.065); force (-44.9, -209.5, 29.7)
H18: at (-3.536, 1.277, 0.680); force (79.6, -103.6, -56.4)
H19: at (-2.693, -1.621, 0.260); force (49.5, 192.5, -12.9)
H20: at (-0.607, -0.646, 1.606); force (-186.8, -4.2, -244.0)
H21: at (-0.233, 0.510, -1.195); force (-38.4, 19.8, -51.1)
H22: at (1.968, 0.548, -1.949); force (98.9, 26.9, 34.0)
H23: at (4.505, 0.932, -1.500); force (-15.1, -16.0, -20.4)
H24: at (3.816, 0.193, 2.696); force (-98.1, 5.1, -195.9)
H25: at (1.369, -0.059, 2.108); force (-384.7, -120.0, 499.5)

C#CCC[C@H](F)Br:

Energy above the relaxed shape: 79.9 kJ/mol

C1: at (-0.469, 0.308, 2.453); force (-342.0, -129.2, 593.4)
C2: at (0.058, 0.584, 1.458); force (176.8, 53.4, -264.5)
C3: at (0.718, 0.814, 0.248); force (139.7, 194.7, -344.8)
C4: at (0.699, -0.379, -0.742); force (-131.3, 241.0, 31.4)
C5: at (-0.663, -0.749, -1.117); force (-370.4, 97.6, 318.7)
F6: at (-0.723, -1.865, -1.763); force (38.9, -251.7, -207.9)
Br7: at (-1.694, 0.612, -2.127); force (50.2, 4.8, -8.1)
H8: at (-1.033, 0.135, 3.396); force (92.3, 19.5, -143.4)
H9: at (1.810, 1.050, 0.340); force (-93.3, 2.9, 41.2)
H10: at (0.246, 1.743, -0.273); force (77.4, -148.3, 75.1)
H11: at (1.163, -0.151, -1.658); force (114.1, 46.7, -89.1)
H12: at (1.146, -1.184, -0.283); force (97.1, -191.8, 87.2)
H13: at (-1.407, -0.901, -0.242); force (150.4, 60.5, -89.2)